Calculated enthalpies of isomers (isolated molecules, 298.15 K, from a machine-learned potential, ±0.009 eV)

C10H11Cl

{"isomer": "ClCC/C=C/c1ccccc1", "relative_enthalpy_ev": 0.000}
{"isomer": "ClCC/C=C\\c1ccccc1", "relative_enthalpy_ev": 0.082}

C10H11NO

{"isomer": "C=CC[C@@H]1O[C@H]1c1ccncc1", "relative_enthalpy_ev": 0.000}
{"isomer": "C=CC[C@@H]1O[C@@H]1c1ccncc1", "relative_enthalpy_ev": 0.023}

C9H17BN4O8S

{"isomer": "CO[C@@H](c1onnc1S(=O)(=O)NC(C)=O)[C@H](C)[C@H](NO)B(O)O", "relative_enthalpy_ev": 0.000}
{"isomer": "CO[C@@H](c1onnc1S(=O)(=O)NC(C)=O)[C@@H](C)[C@H](NO)B(O)O", "relative_enthalpy_ev": 0.005}
{"isomer": "CO[C@@H](c1onnc1S(=O)(=O)NC(C)=O)[C@@H](C)[C@@H](NO)B(O)O", "relative_enthalpy_ev": 0.019}
{"isomer": "CO[C@@H](c1onnc1S(=O)(=O)NC(C)=O)[C@H](C)[C@@H](NO)B(O)O", "relative_enthalpy_ev": 0.051}

C6H10O2

{"isomer": "COC(=O)[C@@H]1C[C@H]1C", "relative_enthalpy_ev": 0.000}
{"isomer": "COC(=O)[C@@H]1C[C@@H]1C", "relative_enthalpy_ev": 0.054}